**Geometry (calculated, gas phase, Å, at the energy minimum)**

O=Cc1ccc(C2CC2)[nH]1, C8H9NO

Rotational constants (GHz): 3.311, 0.784, 0.659

19
O=Cc1ccc(C2CC2)[nH]1
O 0.75 -3.62 -1.33
C -0.36 -3.23 -1.00
C -0.64 -1.86 -0.63
C -1.81 -1.24 -0.22
C -1.49 0.11 0.03
C -0.14 0.28 -0.23
C 0.71 1.49 -0.14
C 0.41 2.51 0.91
C 1.64 1.65 1.04
N 0.35 -0.92 -0.62
H -1.22 -3.91 -0.97
H -2.77 -1.72 -0.12
H -2.17 0.89 0.35
H 1.07 1.86 -1.09
H 0.55 3.55 0.65
H -0.40 2.31 1.58
H 2.60 2.10 0.85
H 1.62 0.87 1.78
H 1.31 -1.13 -0.86

C=C(N)CO/C=C\C, C6H11NO

Rotational constants (GHz): 4.595, 0.999, 0.968

19
C=C(N)CO/C=C\C
C -0.11 -1.47 2.60
C -0.59 -0.52 1.78
N -1.89 -0.46 1.30
C 0.25 0.65 1.37
O 0.18 0.89 -0.04
C 0.77 -0.08 -0.80
C 0.86 0.03 -2.12
C 0.37 1.20 -2.92
H -0.73 -2.29 2.94
H 0.90 -1.41 2.96
H -1.96 -0.02 0.40
H -2.40 -1.33 1.34
H 1.29 0.50 1.68
H -0.13 1.56 1.82
H 1.13 -0.94 -0.26
H 1.34 -0.79 -2.64
H 1.18 1.63 -3.51
H -0.04 1.96 -2.27
H -0.41 0.89 -3.62

O=C1NC(=O)[C@@H](c2ccc(F)cc2)[C@@H]1CCl, C11H9ClFNO2

Rotational constants (GHz): 0.833, 0.277, 0.238

25
O=C1NC(=O)[C@@H](c2ccc(F)cc2)[C@@H]1CCl
O -3.41 -1.77 -1.10
C -2.50 -1.36 -0.41
N -2.20 -1.79 0.86
C -1.14 -1.13 1.46
O -0.66 -1.40 2.53
C -0.74 0.01 0.53
C 0.74 0.24 0.41
C 1.24 1.54 0.37
C 2.60 1.78 0.21
C 3.44 0.70 0.10
F 4.76 0.92 -0.05
C 2.99 -0.60 0.14
C 1.63 -0.82 0.29
C -1.45 -0.33 -0.79
C -2.04 0.83 -1.57
Cl -3.19 1.77 -0.56
H -2.70 -2.53 1.33
H -1.21 0.90 0.95
H 0.56 2.38 0.48
H 3.00 2.79 0.19
H 3.69 -1.42 0.06
H 1.26 -1.84 0.34
H -0.75 -0.84 -1.46
H -2.60 0.46 -2.42
H -1.27 1.52 -1.89

O=C1NC(=O)[C@@H](c2ccc(F)cc2)[C@H]1CCl, C11H9ClFNO2

Rotational constants (GHz): 0.625, 0.360, 0.283

25
O=C1NC(=O)[C@@H](c2ccc(F)cc2)[C@H]1CCl
O 3.26 -1.48 0.45
C 2.48 -0.89 -0.25
N 2.00 -1.32 -1.47
C 1.01 -0.51 -2.02
O 0.51 -0.68 -3.10
C 0.67 0.55 -0.98
C -0.67 0.25 -0.35
C -1.01 -1.04 0.06
C -2.23 -1.30 0.67
C -3.11 -0.25 0.86
F -4.29 -0.49 1.45
C -2.81 1.04 0.46
C -1.59 1.28 -0.15
C 1.87 0.48 -0.00
C 1.60 0.73 1.46
Cl 1.19 2.45 1.72
H 2.34 -2.15 -1.93
H 0.62 1.52 -1.48
H -0.32 -1.86 -0.09
H -2.50 -2.29 1.00
H -3.53 1.83 0.62
H -1.33 2.28 -0.46
H 2.63 1.20 -0.33
H 2.48 0.51 2.05
H 0.76 0.15 1.83